Conformers, calculated (isolated molecules, atoms numbered as in the SMILES, hydrogens last, ±0.004 eV)

**C=C(C)c1nccc(C(F)(F)F)n1**

conformer: shape | energy above the lowest (eV)
- 1: C1-C2-C4-N5 0°; C7-C8-C9-F10 120° | 0.000
- 2: C1-C2-C4-N5 -180°; C7-C8-C9-F10 169° | 0.036

**CCN1CCN(F)CC1**

- 1: C1-C2-N3-C4 171°; C2 on N3 equatorial; F7 on N6 equatorial | 0.000
- 2: C1-C2-N3-C4 -172°; C2 on N3 equatorial; F7 on N6 axial | 0.037
- 3: C1-C2-N3-C4 167°; C2 on N3 axial; F7 on N6 axial | 0.196
- 4: C1-C2-N3-C4 69°; C2 on N3 axial; F7 on N6 axial | 0.312